# Bond lengths and angles, calculated (isolated molecules, atoms numbered as in the SMILES, hydrogens last)

## CC(C)(C)[C@@H]1O[C@@H]1OC(F)(F)F

bond    length (Å)
C1-C2   1.528
C2-C3   1.526
C2-C4   1.531
C2-C5   1.516
C5-O6   1.449
O6-C7   1.399
C7-O8   1.401
O8-C9   1.349
C9-F10  1.319
C9-F11  1.329
C9-F12  1.337
C7-C5   1.453

angle     value (degrees)
C1-C2-C3  110.4
C1-C2-C4  109.8
C1-C2-C5  107.2
C3-C2-C4  108.8
C3-C2-C5  114.1
C4-C2-C5  106.5
C2-C5-O6  119.3
C2-C5-C7  127.8
O6-C5-C7  57.6
C5-O6-C7  61.3
O6-C7-O8  117.1
O6-C7-C5  61.0
O8-C7-C5  118.8
C7-O8-C9  114.7

## CC(=O)Nc1ccnc([C@@H](O)[C@@H]2Cc3snnc32)c1

bond     length (Å)
C1-C2    1.508
C2=O3    1.212
C2-N4    1.377
N4-C5    1.394
C5:C6    1.397
C6:C7    1.386
C7:N8    1.337
N8:C9    1.333
C9-C10   1.518
C10-O11  1.403
C10-C12  1.523
C12-C13  1.577
C13-C14  1.525
C14:S15  1.676
S15:N16  1.720
N16:N17  1.290
N17:C18  1.357
C9:C19   1.386
C19:C5   1.394
C18-C12  1.521
C18:C14  1.362

angle       value (degrees)
C1-C2-O3    122.7
C1-C2-N4    113.8
O3-C2-N4    123.5
C2-N4-C5    128.2
N4-C5-C6    124.3
N4-C5-C19   117.2
C6-C5-C19   118.4
C5-C6-C7    117.6
C6-C7-N8    124.5
C7-N8-C9    117.3
N8-C9-C10   115.3
N8-C9-C19   123.1
C10-C9-C19  121.6
C9-C10-O11  110.8